## Conformers (calculated, isolated molecules, atoms numbered as in the SMILES, hydrogens last, from a machine-learned potential, ±0.1 kcal/mol)

### CP(C)/C=C/C(N)=O

conformer	shape	energy above the lowest (kcal/mol)
1	C1-P2-C4-C5 -130°; C4-C5-C6-N7 -179°; C5-C6-N7-H17 176°	0.00
2	C1-P2-C4-C5 19°; C4-C5-C6-N7 -22°; C5-C6-N7-H17 -172°	0.52
3	C1-P2-C4-C5 -124°; C4-C5-C6-N7 3°; C5-C6-N7-H17 -174°	1.04
4	C1-P2-C4-C5 130°; C4-C5-C6-N7 7°; C5-C6-N7-H17 -176°	1.72
5	C1-P2-C4-C5 -53°; C4-C5-C6-N7 -179°; C5-C6-N7-H17 3°	3.32

### CP(C)/C=C\C(N)=O

conformer	shape	energy above the lowest (kcal/mol)
1	C1-P2-C4-C5 73°; C4-C5-C6-N7 175°; C5-C6-N7-H17 -12°	0.00
2	C1-P2-C4-C5 176°; C4-C5-C6-N7 -16°; C5-C6-N7-H17 -15°	0.84
3	C1-P2-C4-C5 178°; C4-C5-C6-N7 21°; C5-C6-N7-H17 173°	0.85

### CC(=O)COC(=O)CC#N

conformer	shape	energy above the lowest (kcal/mol)
1	C1-C2-C4-O5 -177°; C2-C4-O5-C6 72°; C4-O5-C6-O7 8°; O5-C6-C8-C9 -40°	0.00
2	C1-C2-C4-O5 176°; C2-C4-O5-C6 -71°; C4-O5-C6-O7 -10°; O5-C6-C8-C9 169°	0.17
3	C1-C2-C4-O5 2°; C2-C4-O5-C6 -83°; C4-O5-C6-O7 -2°; O5-C6-C8-C9 -59°	0.93

### CC(=O)CC[C@H](O)[C@@H](N)O

conformer	shape	energy above the lowest (kcal/mol)
1	C1-C2-C4-C5 172°; C2-C4-C5-C6 -61°; C4-C5-C6-O7 83°; C5-C6-O7-H19 -30°; C5-C6-C8-N9 71°; hydrogen bond O7-H···O3 1.83 Å	0.00
2	C1-C2-C4-C5 165°; C2-C4-C5-C6 84°; C4-C5-C6-O7 -66°; C5-C6-O7-H19 0°; C5-C6-C8-N9 57°; hydrogen bond O7-H···O3 1.83 Å; hydrogen bond O10-H···O7 2.21 Å	0.20
3	C1-C2-C4-C5 -94°; C2-C4-C5-C6 -52°; C4-C5-C6-O7 -44°; C5-C6-O7-H19 75°; C5-C6-C8-N9 -54°; hydrogen bond O7-H···O3 2.01 Å; hydrogen bond O10-H···O7 2.16 Å	1.27
4	C1-C2-C4-C5 -179°; C2-C4-C5-C6 -78°; C4-C5-C6-O7 61°; C5-C6-O7-H19 13°; C5-C6-C8-N9 -48°; hydrogen bond O7-H···O3 1.90 Å; hydrogen bond O10-H···O7 2.13 Å	1.42
5	C1-C2-C4-C5 165°; C2-C4-C5-C6 -71°; C4-C5-C6-O7 -56°; C5-C6-O7-H19 -161°; C5-C6-C8-N9 174°; hydrogen bond O7-H···N9 2.17 Å	1.85